Electron affinities of radicals (computed, gas phase, 298.15 K, from a machine-learned potential, ±0.02 eV)

radical: anion, electron affinity (eV)
- [CH2]C(=O)Oc1ncccc1C=C: C=Cc1cccnc1OC([CH2-])=O, 2.231
- [CH2]S(=O)(=O)Oc1ncccc1C=C: C=Cc1cccnc1OS([CH2-])(=O)=O, 2.689